Vibrations (calculated, isolated molecules, harmonic)

**O[C@@H](c1cccc(Oc2ccccc2)c1)[C@H]1CC[C@@H]2CCC[C@H]2C1, C22H26O2**

Vibrational wavenumbers, cm⁻¹: 10, 19, 32, 39, 54, 70, 74, 98, 164, 172, 182, 221, 239, 249, 250, 287, 311, 324, 329, 344, 378, 397, 420, 434, 457, 472, 494, 499, 561, 575, 581, 609, 624, 633, 650, 663, 705, 717, 762, 770, 790, 794, 816, 842, 846, 849, 873, 898, 914, 916, 920, 925, 929, 949, 974, 983, 995, 998, 1000, 1017, 1018, 1023, 1031, 1043, 1054, 1076, 1082, 1095, 1096, 1103, 1128, 1133, 1150, 1165, 1170, 1170, 1175, 1180, 1186, 1217, 1240, 1246, 1248, 1266, 1284, 1290, 1292, 1305, 1307, 1313, 1322, 1325, 1328, 1334, 1344, 1347, 1350, 1362, 1371, 1374, 1388, 1407, 1409, 1416, 1476, 1485, 1491, 1491, 1493, 1500, 1502, 1520, 1524, 1528, 1635, 1638, 1652, 1654, 2968, 2979, 2981, 2994, 3000, 3012, 3017, 3031, 3037, 3062, 3067, 3067, 3084, 3093, 3106, 3112, 3183, 3183, 3186, 3191, 3201, 3202, 3207, 3212, 3213, 3833
Zero-point energy: 1137 kJ/mol
Entropy at 298.15 K (vibrations below 60 cm^-1 counted as 60): 625.1 J/(mol K)
Rotational constants (GHz): 0.297, 0.161, 0.120

**O=C1C[C@@H](C2CC2)CCN1Cc1ccccc1, C15H19NO**

Vibrational wavenumbers, cm⁻¹: 22, 28, 55, 71, 86, 121, 148, 180, 200, 239, 271, 316, 371, 381, 411, 422, 441, 488, 489, 537, 588, 628, 642, 669, 714, 728, 780, 784, 829, 832, 839, 867, 897, 905, 930, 940, 955, 967, 994, 995, 1011, 1018, 1035, 1049, 1050, 1072, 1076, 1102, 1130, 1137, 1155, 1172, 1175, 1190, 1199, 1202, 1212, 1225, 1236, 1270, 1280, 1294, 1304, 1325, 1337, 1359, 1368, 1381, 1390, 1392, 1442, 1465, 1474, 1477, 1487, 1492, 1496, 1519, 1532, 1537, 1633, 1653, 1710, 2995, 3003, 3030, 3036, 3051, 3059, 3089, 3114, 3134, 3139, 3140, 3146, 3166, 3179, 3187, 3196, 3206, 3226, 3239
Zero-point energy: 820 kJ/mol
Entropy at 298.15 K (vibrations below 60 cm^-1 counted as 60): 518.9 J/(mol K)
Rotational constants (GHz): 0.875, 0.243, 0.232